# Proton affinities, calculated (gas phase, 298.15 K, machine-learned potential, ±0.4 kcal/mol)

## CC(C)C=CN(C)C

| ion formed | atom | proton affinity (kcal/mol) |
| --- | --- | --- |
| CC(C)C=C[NH+](C)C | N | 224.7 |

## CC(C)C=CS

| ion formed | atom | proton affinity (kcal/mol) |
| --- | --- | --- |
| CC(C)C=C[SH2+] | S | 188.1 |

## CC=CB(O)O

| ion formed | atom | proton affinity (kcal/mol) |
| --- | --- | --- |
| CC=CB(O)[OH2+] | O | 184.6 |

## CC=CC(=O)OC

| ion formed | atom | proton affinity (kcal/mol) |
| --- | --- | --- |
| CC=CC(=[OH+])OC | O | 202.8 |
| CC=CC(=O)[OH+]C | O | 182.5 |

## CC=CC=O

| ion formed | atom | proton affinity (kcal/mol) |
| --- | --- | --- |
| CC=CC=[OH+] | O | 198.8 |

## CC=CCC(C)=O

| ion formed | atom | proton affinity (kcal/mol) |
| --- | --- | --- |
| CC=CCC(C)=[OH+] | O | 204.3 |

## CC=CCCO

| ion formed | atom | proton affinity (kcal/mol) |
| --- | --- | --- |
| CC=CCC[OH2+] | O | 194.1 |